Reaction enthalpies from bond strengths, calculated (gas phase, 298.15 K, bond dissociation enthalpies in kJ/mol, ±2 kJ/mol):

C#CCC=CC(F)(F)F + N → C#CN + CC=CC(F)(F)F: ΔH 36.6 kJ/mol
  broken: C-C in C#CCC=CC(F)(F)F 463.4, N-H in N 448.6
  formed: C-N in C#CN 505.5, C-H in CC=CC(F)(F)F 369.9

C#CCC=CCC(=C)C + Cl → C=C(C)Cl + C#CCC=CC: ΔH 23.8 kJ/mol
  broken: C-C in C#CCC=CCC(=C)C 352.5, Cl-H in Cl 431.1
  formed: C-Cl in C=C(C)Cl 393.3, C-H in C#CCC=CC 366.5